## Calculated acidities (isolated molecules, 298.15 K, machine-learned potential, ±2 kJ/mol)

### CC(CC(N)=O)CC(C)(C)C

| ion formed | atom | deprotonation enthalpy (kJ/mol) |
| --- | --- | --- |
| CC(CC([NH-])=O)CC(C)(C)C | N | 1502.3 |
| CC([CH-]C(N)=O)CC(C)(C)C | C | 1548.2 |

### NC(=O)c1cccc2cc(C=O)[nH]c12

| ion formed | atom | deprotonation enthalpy (kJ/mol) |
| --- | --- | --- |
| NC(=O)c1cccc2cc(C=O)[n-]c12 | N | 1378.2 |
| [NH-]C(=O)c1cccc2cc(C=O)[nH]c12 | N | 1435.7 |

### O=C(O)C1CCO1

| ion formed | atom | deprotonation enthalpy (kJ/mol) |
| --- | --- | --- |
| O=C([O-])C1CCO1 | O | 1433.3 |
| O=C(O)[C-]1CCO1 | C | 1565.4 |

### CSc1ccc(CN)s1

| ion formed | atom | deprotonation enthalpy (kJ/mol) |
| --- | --- | --- |
| CSc1ccc(C[NH-])s1 | N | 1607.1 |